## Computed reaction energies (gas phase, 298.15 K, from a machine-learned potential, ±3 kJ/mol)

{"reaction": "CN=Cc1cccc(OCC(N)=O)c1 + O (water) ⇌ NC(=O)COc1cccc(C=O)c1 + CN (methylamine)", "type": "reverse of the imine formation with methylamine", "heat_of_reaction_kj_per_mol": 21.4, "delta_g_kj_per_mol": 16.1}
{"reaction": "COC(O)c1cccc(OCC(N)=O)c1 ⇌ NC(=O)COc1cccc(C=O)c1 + CO (methanol)", "type": "reverse of the addition of methanol to the carbonyl group", "heat_of_reaction_kj_per_mol": 35.0, "delta_g_kj_per_mol": -18.2}
{"reaction": "NC(=O)COc1cccc(C(=O)O)c1 + O (water) ⇌ NC(=O)COc1cccc(C=O)c1 + OO (hydrogen peroxide)", "type": "reverse of the oxidation of the C(=O)-H group with hydrogen peroxide", "heat_of_reaction_kj_per_mol": 363.9, "delta_g_kj_per_mol": 358.0}
{"reaction": "NC(=O)COc1cccc(CO)c1 ⇌ NC(=O)COc1cccc(C=O)c1 + [H][H] (hydrogen)", "type": "reverse of the hydrogenation of the C=O bond", "heat_of_reaction_kj_per_mol": 57.0, "delta_g_kj_per_mol": 21.2}
{"reaction": "NC(=O)COc1ccc([N+](=O)[O-])c(C=O)c1 + O (water) ⇌ NC(=O)COc1cccc(C=O)c1 + O[N+](=O)[O-] (nitric acid)", "type": "reverse of the nitration of the aromatic ring with nitric acid", "heat_of_reaction_kj_per_mol": 102.7, "delta_g_kj_per_mol": 96.2}
{"reaction": "NC(=O)COc1cc(C=O)ccc1[N+](=O)[O-] + O (water) ⇌ NC(=O)COc1cccc(C=O)c1 + O[N+](=O)[O-] (nitric acid)", "type": "reverse of the nitration of the aromatic ring with nitric acid", "heat_of_reaction_kj_per_mol": 103.9, "delta_g_kj_per_mol": 97.2}
{"reaction": "NC(=O)COc1cccc(C=NO)c1 + O (water) ⇌ NC(=O)COc1cccc(C=O)c1 + NO (hydroxylamine)", "type": "reverse of the oxime formation", "heat_of_reaction_kj_per_mol": 53.2, "delta_g_kj_per_mol": 47.9}
{"reaction": "NC(=O)COc1cc(Cl)cc(C=O)c1 + Cl (hydrogen chloride) ⇌ NC(=O)COc1cccc(C=O)c1 + ClCl (chlorine)", "type": "reverse of the chlorination of the aromatic ring", "heat_of_reaction_kj_per_mol": 118.8, "delta_g_kj_per_mol": 116.7}
{"reaction": "OCn1cncn1 ⇌ O=Cn1cncn1 + [H][H] (hydrogen)", "type": "reverse of the hydrogenation of the C=O bond", "heat_of_reaction_kj_per_mol": 56.4, "delta_g_kj_per_mol": 21.9}
{"reaction": "O=C(O)n1cncn1 + O (water) ⇌ O=Cn1cncn1 + OO (hydrogen peroxide)", "type": "reverse of the oxidation of the C(=O)-H group with hydrogen peroxide", "heat_of_reaction_kj_per_mol": 349.4, "delta_g_kj_per_mol": 342.8}
{"reaction": "N#CC(O)n1cncn1 ⇌ O=Cn1cncn1 + C#N (hydrogen cyanide)", "type": "reverse of the addition of hydrogen cyanide to the carbonyl group", "heat_of_reaction_kj_per_mol": 11.1, "delta_g_kj_per_mol": -33.1}
{"reaction": "O=Cn1cnc([N+](=O)[O-])n1 + O (water) ⇌ O=Cn1cncn1 + O[N+](=O)[O-] (nitric acid)", "type": "reverse of the nitration of the aromatic ring with nitric acid", "heat_of_reaction_kj_per_mol": 81.8, "delta_g_kj_per_mol": 77.1}
{"reaction": "O=Cn1ncnc1Cl + Cl (hydrogen chloride) ⇌ O=Cn1cncn1 + ClCl (chlorine)", "type": "reverse of the chlorination of the aromatic ring", "heat_of_reaction_kj_per_mol": 97.9, "delta_g_kj_per_mol": 96.0}
{"reaction": "OC(O)n1cncn1 ⇌ O=Cn1cncn1 + O (water)", "type": "reverse of the hydration of the carbonyl group", "heat_of_reaction_kj_per_mol": 8.9, "delta_g_kj_per_mol": -36.6}
{"reaction": "O=Cn1ncnc1[N+](=O)[O-] + O (water) ⇌ O=Cn1cncn1 + O[N+](=O)[O-] (nitric acid)", "type": "reverse of the nitration of the aromatic ring with nitric acid", "heat_of_reaction_kj_per_mol": 58.2, "delta_g_kj_per_mol": 54.3}
{"reaction": "CCBr (bromoethane) + CCCCC#N ⇌ N#CCCCCCBr + C (methane)", "type": "reverse of the exchange of groups with methane", "heat_of_reaction_kj_per_mol": -11.2, "delta_g_kj_per_mol": -1.7}
{"reaction": "CCCBr + CCCC#N ⇌ N#CCCCCCBr + C (methane)", "type": "reverse of the exchange of groups with methane", "heat_of_reaction_kj_per_mol": -10.5, "delta_g_kj_per_mol": -1.5}
{"reaction": "N#CCCCCC(Cl)Br + Cl (hydrogen chloride) ⇌ N#CCCCCCBr + ClCl (chlorine)", "type": "reverse of the chlorination of a saturated carbon", "heat_of_reaction_kj_per_mol": 109.4, "delta_g_kj_per_mol": 105.1}
{"reaction": "N#CCCC(Cl)CCBr + Cl (hydrogen chloride) ⇌ N#CCCCCCBr + ClCl (chlorine)", "type": "reverse of the chlorination of a saturated carbon", "heat_of_reaction_kj_per_mol": 124.8, "delta_g_kj_per_mol": 121.8}
{"reaction": "C=CCCCC#N + Br (hydrogen bromide) ⇌ N#CCCCCCBr", "type": "reverse of the loss of hydrogen bromide", "heat_of_reaction_kj_per_mol": -68.5, "delta_g_kj_per_mol": -24.3}
{"reaction": "N#CCCCCCN + Br (hydrogen bromide) ⇌ N#CCCCCCBr + N (ammonia)", "type": "reverse of the exchange of bromine for amino", "heat_of_reaction_kj_per_mol": -25.0, "delta_g_kj_per_mol": -27.4}
{"reaction": "N#CCCCCCCl + Br (hydrogen bromide) ⇌ N#CCCCCCBr + Cl (hydrogen chloride)", "type": "reverse of the exchange of bromine for chlorine", "heat_of_reaction_kj_per_mol": -9.0, "delta_g_kj_per_mol": -8.6}
{"reaction": "NC(=O)CCCCCBr ⇌ N#CCCCCCBr + O (water)", "type": "reverse of the addition of water to the C≡N bond", "heat_of_reaction_kj_per_mol": 71.7, "delta_g_kj_per_mol": 25.6}